# Calculated enthalpies of homolysis (isolated molecules, 298.15 K, ±0.5 kcal/mol)

## O=c1ccoc(C2CC2)c1

bond: radicals formed; enthalpy of homolysis (kcal/mol)
C-H: O=c1[c]coc(C2CC2)c1 + [H]; 116.5
C-H: O=c1[c]c(C2CC2)occ1 + [H]; 115.6
C-C: O=c1c[c]occ1 + [CH]1CC1; 115.3
C-H: O=c1c[c]oc(C2CC2)c1 + [H]; 112.5
C-H: O=c1ccoc(C2[CH]C2)c1 + [H]; 108.8
C-H: O=c1ccoc([C]2CC2)c1 + [H]; 98.5

## O=c1ccoc(C2CCC2)c1

C-H: O=c1[c]coc(C2CCC2)c1 + [H]; 116.4
C-H: O=c1[c]c(C2CCC2)occ1 + [H]; 116.0
C-H: O=c1c[c]oc(C2CCC2)c1 + [H]; 112.4
C-C: O=c1c[c]occ1 + [CH]1CCC1; 107.8
C-H: O=c1ccoc(C2[CH]CC2)c1 + [H]; 101.0
C-H: O=c1ccoc(C2C[CH]C2)c1 + [H]; 100.4
C-H: O=c1ccoc([C]2CCC2)c1 + [H]; 87.3